Computed bonds broken and formed (isolated molecules, 298.15 K, bond dissociation enthalpies in kJ/mol, machine-learned potential, ±2 kJ/mol)

O=CCC(=O)C=CCc1ccccc1 + methane, C -> toluene, Cc1ccccc1 + CC=CC(=O)CC=O: ΔH 10.0 kJ/mol
  broken: C-C in O=CCC(=O)C=CCc1ccccc1 359.8, C-H in methane, C 438.0
  formed: C-C in toluene, Cc1ccccc1 431.1, C-H in CC=CC(=O)CC=O 356.7

O=CCC=CC(=O)CC(=O)O + water, O -> O=C(O)CC=CC(=O)CC(=O)O + hydrogen, [H][H]: ΔH -23.0 kJ/mol
  broken: C-H in O=CCC=CC(=O)CC(=O)O 375.8, O-H in water, O 496.4
  formed: C-O in O=C(O)CC=CC(=O)CC(=O)O 459.8, H-H in hydrogen, [H][H] 435.4

O=CCC=CC(=O)CC1CC1 + hydrogen, [H][H] -> acetaldehyde, CC=O + C=CC(=O)CC1CC1: ΔH -33.8 kJ/mol
  broken: C-C in O=CCC=CC(=O)CC1CC1 391.1, H-H in hydrogen, [H][H] 435.4
  formed: C-H in acetaldehyde, CC=O 398.6, C-H in C=CC(=O)CC1CC1 461.7

O=CCC=CC(=O)CCl + bromine, BrBr -> O=C(Br)CCl + O=CCC=CBr: ΔH -28.6 kJ/mol
  broken: C-C in O=CCC=CC(=O)CCl 402.2, Br-Br in bromine, BrBr 192.5
  formed: C-Br in O=C(Br)CCl 283.0, C-Br in O=CCC=CBr 340.3

O=CCC=CC(=O)CS + bromine, BrBr -> O=CBr + O=C(C=CCBr)CS: ΔH -37.7 kJ/mol
  broken: C-C in O=CCC=CC(=O)CS 272.8, Br-Br in bromine, BrBr 192.5
  formed: C-Br in O=CBr 283.1, C-Br in O=C(C=CCBr)CS 219.9

O=CCC=CC(=O)C[N+](=O)[O-] + ammonia, N -> formamide, NC=O + CC=CC(=O)C[N+](=O)[O-]: ΔH -50.8 kJ/mol
  broken: C-C in O=CCC=CC(=O)C[N+](=O)[O-] 269.3, N-H in ammonia, N 448.6
  formed: C-N in formamide, NC=O 416.0, C-H in CC=CC(=O)C[N+](=O)[O-] 352.7

C#CC(O)=CC(=O)Cc1ccncc1 + water, O -> Oc1ccncc1 + C#CC(O)=CC(C)=O: ΔH 25.2 kJ/mol
  broken: C-C in C#CC(O)=CC(=O)Cc1ccncc1 400.4, O-H in water, O 496.4
  formed: C-O in Oc1ccncc1 470.1, C-H in C#CC(O)=CC(C)=O 401.5

C#CCC(=O)C=CO + chlorine, ClCl -> chloroacetylene, C#CCl + O=C(C=CO)CCl: ΔH -40.1 kJ/mol
  broken: C-C in C#CCC(=O)C=CO 492.2, Cl-Cl in chlorine, ClCl 242.0
  formed: C-Cl in chloroacetylene, C#CCl 458.6, C-Cl in O=C(C=CO)CCl 315.7